**Tautomers (calculated, gas phase, 298.15 K, machine-learned potential, ±1.6 kJ/mol)**

tautomer A: tautomer B | ΔH (A to B) (kJ/mol) | ΔG (A to B) (kJ/mol) | B at equilibrium (%)
- Fc1cnc(=S)[nH]c1: Fc1cnc(S)nc1 | -42.5 | -42.5 | >99
- FC1=NCC(=S)C=N1: Fc1ncc(S)cn1 | -111.6 | -113.5 | >99
- N#Cc1cnc(=S)[nH]c1: N#Cc1cnc(S)nc1 | -31.9 | -32.1 | >99
- N#CC1=NCC(=O)C=N1: N#Cc1ncc(O)cn1 | -94.8 | -91.8 | >99
- N#CC1=NCC(=S)C=N1: N#Cc1ncc(S)cn1 | -116.4 | -117.0 | >99
- NCC1=NCC(=O)C=N1: NCc1ncc(O)cn1 | -79.6 | -77.6 | >99
- N=c1ncc(N)c[nH]1: Nc1cnc(N)nc1 | -81.9 | -80.5 | >99
- Nc1cnc(=S)[nH]c1: Nc1cnc(S)nc1 | -40.5 | -40.1 | >99